**Bond dissociation enthalpies, calculated (isolated molecules, 298.15 K, from a machine-learned potential, ±2 kJ/mol)**

**C#Cc1ccc(Cc2ccccc2)o1**

bond	radicals formed	bond dissociation enthalpy (kJ/mol)
C-C	[C]#C + [c]1ccc(Cc2ccccc2)o1	614
C-H	[C]#Cc1ccc(Cc2ccccc2)o1 + [H]	514
C-H	C#Cc1c[c]c(Cc2ccccc2)o1 + [H]	505
C-H	C#Cc1[c]cc(Cc2ccccc2)o1 + [H]	503
C-H	C#Cc1ccc(Cc2cc[c]cc2)o1 + [H]	472
C-H	C#Cc1ccc(Cc2[c]cccc2)o1 + [H]	472
C-H	C#Cc1ccc(Cc2c[c]ccc2)o1 + [H]	471
C-C	C#Cc1cc[c]o1 + [CH2]c1ccccc1	420
C-C	C#Cc1ccc([CH2])o1 + [c]1ccccc1	362
C-H	C#Cc1ccc([CH]c2ccccc2)o1 + [H]	332

**C#CCC#CC[N+](=O)[O-]**

bond	radicals formed	bond dissociation enthalpy (kJ/mol)
C-H	[C]#CCC#CC[N+](=O)[O-] + [H]	560
C-C	[C]#CCC#C + [CH2][N+](=O)[O-]	505
C-C	C#C[CH2] + [C]#CC[N+](=O)[O-]	470
C-C	[C]#C + [CH2]C#CC[N+](=O)[O-]	464
C-H	C#CCC#C[CH][N+](=O)[O-] + [H]	362
C-H	C#C[CH]C#CC[N+](=O)[O-] + [H]	339
C-N	C#CCC#C[CH2] + O=[N+][O-]	190

**COc1ccc(CC(=O)OCOC(F)(F)F)cc1**

bond	radicals formed	bond dissociation enthalpy (kJ/mol)
C-F	COc1ccc(CC(=O)OCO[C](F)F)cc1 + [F]	535
C-H	COc1c[c]c(CC(=O)OCOC(F)(F)F)cc1 + [H]	473
C-H	COc1[c]cc(CC(=O)OCOC(F)(F)F)cc1 + [H]	472
C-O	C[O] + O=C(Cc1cc[c]cc1)OCOC(F)(F)F	426
C-H	COc1ccc(CC(=O)O[CH]OC(F)(F)F)cc1 + [H]	424
C-O	COc1ccc(CC(=O)OC[O])cc1 + F[C](F)F	422
C-C	COc1cc[c]cc1 + [CH2]C(=O)OCOC(F)(F)F	416
C-O	[CH2]OC(=O)Cc1ccc(OC)cc1 + [O]C(F)(F)F	415
C-H	[CH2]Oc1ccc(CC(=O)OCOC(F)(F)F)cc1 + [H]	409
C-O	COc1ccc(C[C]=O)cc1 + [O]COC(F)(F)F	405
C-O	COc1ccc(CC([O])=O)cc1 + [CH2]OC(F)(F)F	378
C-H	COc1ccc([CH]C(=O)OCOC(F)(F)F)cc1 + [H]	349
C-C	[CH2]c1ccc(OC)cc1 + O=[C]OCOC(F)(F)F	341
C-O	[CH3] + [O]c1ccc(CC(=O)OCOC(F)(F)F)cc1	271

**CCC(O)c1cn[nH]n1**

bond	radicals formed	bond dissociation enthalpy (kJ/mol)
C-H	CCC(O)c1[c]n[nH]n1 + [H]	502
N-H	CCC(O)C1=N[N]N=C1 + [H]	453
C-C	CC[CH]O + [c]1cn[nH]n1	450
O-H	CCC([O])c1cn[nH]n1 + [H]	446
C-H	[CH2]CC(O)c1cn[nH]n1 + [H]	426
C-H	C[CH]C(O)c1cn[nH]n1 + [H]	418
C-C	[CH3] + [CH2]C(O)c1cn[nH]n1	383
C-O	CC[CH]c1cn[nH]n1 + [OH]	360
C-H	CC[C](O)c1cn[nH]n1 + [H]	346
C-C	[CH2]C + O[CH]c1cn[nH]n1	313

**C=C(C)C=CO[Si](C)(C)C**

bond	radicals formed	bond dissociation enthalpy (kJ/mol)
C-C	C=[C]C + [CH]=CO[Si](C)(C)C	478
C-H	[CH]=C(C)C=CO[Si](C)(C)C + [H]	472
C-O	[CH]=CC(=C)C + C[Si](C)(C)[O]	462
C-H	C=C(C)C=[C]O[Si](C)(C)C + [H]	443
C-H	C=C(C)[C]=CO[Si](C)(C)C + [H]	437
C-H	[CH2][Si](C)(C)OC=CC(=C)C + [H]	424
C-Si	C=C(C)C=CO[Si](C)C + [CH3]	395
C-C	C=[C]C=CO[Si](C)(C)C + [CH3]	387
O-Si	C=C(C)C=C[O] + C[Si](C)C	384
C-H	[CH2]C(=C)C=CO[Si](C)(C)C + [H]	379

**CC(=O)C1CC(C#N)CCC1=O**

bond	radicals formed	bond dissociation enthalpy (kJ/mol)
C-C	CC(=O)C1C[CH]CCC1=O + [C]#N	501
C-H	CC(=O)C1CC(C#N)[CH]CC1=O + [H]	420
C-H	CC(=O)C1[CH]C(C#N)CCC1=O + [H]	418
C-H	[CH2]C(=O)C1CC(C#N)CCC1=O + [H]	403
C-H	CC(=O)C1CC(C#N)C[CH]C1=O + [H]	389
C-H	CC(=O)C1C[C](C#N)CCC1=O + [H]	383
C-H	CC(=O)[C]1CC(C#N)CCC1=O + [H]	372
C-C	[CH3] + N#CC1CCC(=O)C([C]=O)C1	366
C-C	C[C]=O + N#CC1C[CH]C(=O)CC1	314

**CSc1ccnc(O)n1**

bond	radicals formed	bond dissociation enthalpy (kJ/mol)
C-O	CSc1ccn[c]n1 + [OH]	494
C-H	CSc1[c]cnc(O)n1 + [H]	487
C-H	CSc1c[c]nc(O)n1 + [H]	452
O-H	CSc1ccnc([O])n1 + [H]	428
C-H	[CH2]Sc1ccnc(O)n1 + [H]	399
C-S	C[S] + Oc1n[c]ccn1	359
C-S	[CH3] + Oc1nccc([S])n1	325

**CS(=O)(=O)CCCCCCN**

bond	radicals formed	bond dissociation enthalpy (kJ/mol)
C-H	[CH2]S(=O)(=O)CCCCCCN + [H]	439
N-H	CS(=O)(=O)CCCCCC[NH] + [H]	419
C-H	CS(=O)(=O)CCCC[CH]CN + [H]	417
C-H	CS(=O)(=O)[CH]CCCCCN + [H]	414
C-H	CS(=O)(=O)CC[CH]CCCN + [H]	409
C-H	CS(=O)(=O)C[CH]CCCCN + [H]	409
C-H	CS(=O)(=O)CCC[CH]CCN + [H]	408
C-C	[CH2]S(C)(=O)=O + [CH2]CCCCN	388
C-H	CS(=O)(=O)CCCCC[CH]N + [H]	384
C-C	[CH2]CCCS(C)(=O)=O + [CH2]CN	373
C-C	[CH2]CCS(C)(=O)=O + [CH2]CCN	373
C-C	[CH2]CS(C)(=O)=O + [CH2]CCCN	370
C-N	[CH2]CCCCCS(C)(=O)=O + [NH2]	357
C-C	[CH2]CCCCS(C)(=O)=O + [CH2]N	342
C-S	C[S](=O)=O + [CH2]CCCCCN	304
C-S	[CH3] + NCCCCCC[S](=O)=O	300